## Proton affinities of CCc1cc(F)ccn1, calculated (isolated molecules, 298.15 K, from a machine-learned potential, ±0.02 eV)

| ion formed | atom | proton affinity (eV) |
| --- | --- | --- |
| CCc1cc(F)cc[nH+]1 | N | 9.693 |